# Molecules in contact (computed, isolated molecules, best geometry found, against the relaxed molecules far apart, machine-learned potential, ±0.1 kcal/mol)

| pair | interaction energy (kcal/mol) | closest contact |
| --- | --- | --- |
| O=NCCCCl with methyl formate, COC=O | -4.8 | O···H 2.56 Å |